## Bond dissociation enthalpies (calculated, gas phase, 298.15 K, from a machine-learned potential, ±2 kJ/mol)

### CC(=O)CC(=O)NCCN

| bond | radicals formed | bond dissociation enthalpy (kJ/mol) |
| --- | --- | --- |
| C-C | methyl radical ([CH3]) + NCCNC(=O)C[C]=O | 358.0 |
| C-C | acetyl radical (C[C]=O) + [CH2]C(=O)NCCN | 335.9 |
| C-C | [CH2]C(C)=O + NCCN[C]=O | 343.2 |
| C-N | CC(=O)C[C]=O + [NH]CCN | 414.1 |
| C-N | CC(=O)CC([NH])=O + [CH2]CN | 416.1 |
| C-C | [CH2]NC(=O)CC(C)=O + [CH2]N | 320.3 |
| C-N | [CH2]CNC(=O)CC(C)=O + amino radical ([NH2]) | 365.7 |
| C-H | [CH2]C(=O)CC(=O)NCCN + hydrogen atom ([H]) | 402.2 |
| C-H | CC(=O)[CH]C(=O)NCCN + hydrogen atom ([H]) | 380.9 |
| N-H | CC(=O)CC(=O)[N]CCN + hydrogen atom ([H]) | 451.1 |
| C-H | CC(=O)CC(=O)N[CH]CN + hydrogen atom ([H]) | 387.0 |
| C-H | CC(=O)CC(=O)NC[CH]N + hydrogen atom ([H]) | 379.6 |
| N-H | CC(=O)CC(=O)NCC[NH] + hydrogen atom ([H]) | 420.0 |

### N#CCC=CC[SiH3]

| bond | radicals formed | bond dissociation enthalpy (kJ/mol) |
| --- | --- | --- |
| C-C | [C]#N + [CH2]C=CC[SiH3] | 440.1 |
| C-C | [CH2]C#N + [CH]=CC[SiH3] | 395.3 |
| C-C | [CH]=CCC#N + [CH2][SiH3] | 420.3 |
| C-Si | [CH2]C=CCC#N + [SiH3] | 304.1 |
| C-H | N#C[CH]C=CC[SiH3] + hydrogen atom ([H]) | 335.8 |
| C-H | N#CC[C]=CC[SiH3] + hydrogen atom ([H]) | 463.3 |
| C-H | N#CCC=[C]C[SiH3] + hydrogen atom ([H]) | 452.0 |
| C-H | N#CCC=C[CH][SiH3] + hydrogen atom ([H]) | 362.4 |
| Si-H | N#CCC=CC[SiH2] + hydrogen atom ([H]) | 386.0 |

### O=CCNC(=O)NCC(F)(F)F

| bond | radicals formed | bond dissociation enthalpy (kJ/mol) |
| --- | --- | --- |
| C-C | formyl radical ([CH]=O) + [CH2]NC(=O)NCC(F)(F)F | 328.6 |
| C-N | [CH2]C=O + [NH]C(=O)NCC(F)(F)F | 358.5 |
| C-N | [NH]CC=O + O=[C]NCC(F)(F)F | 404.3 |
| C-N | O=[C]NCC=O + [NH]CC(F)(F)F | 401.3 |
| C-N | [NH]C(=O)NCC=O + [CH2]C(F)(F)F | 388.3 |
| C-C | [CH2]NC(=O)NCC=O + F[C](F)F | 390.4 |
| C-F | O=CCNC(=O)NC[C](F)F + fluorine atom ([F]) | 534.9 |
| C-H | O=[C]CNC(=O)NCC(F)(F)F + hydrogen atom ([H]) | 384.8 |
| C-H | O=C[CH]NC(=O)NCC(F)(F)F + hydrogen atom ([H]) | 331.8 |
| N-H | O=CC[N]C(=O)NCC(F)(F)F + hydrogen atom ([H]) | 440.5 |
| N-H | O=CCNC(=O)[N]CC(F)(F)F + hydrogen atom ([H]) | 433.7 |
| C-H | O=CCNC(=O)N[CH]C(F)(F)F + hydrogen atom ([H]) | 395.8 |